**Calculated reaction energies (isolated molecules, 298.15 K, ±0.03 eV)**

reaction,type,reaction enthalpy (eV)
COP(=O)(O)OCOC(F)(F)F + ClCl (chlorine) → COP(=O)(O)OC(Cl)OC(F)(F)F + Cl (hydrogen chloride),chlorination of a saturated carbon,-1.140